Calculated tautomeric equilibria (gas phase, 298.15 K, from a machine-learned potential, ±0.03 eV)

tautomer A,tautomer B,ΔH (A to B) (eV),ΔG (A to B) (eV)
CCC(C(O)=NCCO)C1CC1,CCC(C(=O)NCCO)C1CC1,-0.643,-0.614
CCC(=C(O)NCCO)C1CC1,CCC(C(=O)NCCO)C1CC1,-1.072,-1.061
CCC(C(O)=NCc1ccccc1)N(C)C,CCC(C(=O)NCc1ccccc1)N(C)C,-0.566,-0.599
CCC(=C(O)NCc1ccccc1)N(C)C,CCC(C(=O)NCc1ccccc1)N(C)C,-1.010,-1.021